Distorted molecules, calculated positions (Å) and forces (eV/Å, ±0.009). Atoms in the order of the SMILES, hydrogens last

C=C(C)[C@H](O)[C@H](O)CCCO

Energy above the relaxed shape: 0.548 eV

{"atoms": ["C", "C", "C", "C", "O", "C", "O", "C", "C", "C", "O", "H", "H", "H", "H", "H", "H", "H", "H", "H", "H", "H", "H", "H", "H", "H", "H"],
 "positions": [[-1.859, 2.571, 0.006], [-0.673, 2.124, 0.428], [0.607, 2.833, 0.109], [-0.604, 0.87, 1.269], [0.076, 1.101, 2.492], [0.041, -0.334, 0.576], [1.444, -0.088, 0.52], [-0.539, -0.625, -0.799], [0.186, -1.729, -1.57], [0.371, -3.032, -0.82], [1.455, -2.873, 0.102], [-2.96, 1.955, 0.314], [-1.943, 3.463, -0.6], [1.272, 2.197, -0.475], [1.136, 3.09, 1.026], [0.41, 3.749, -0.446], [-1.626, 0.586, 1.528], [1.004, 0.921, 2.307], [-0.133, -1.19, 1.234], [1.856, -0.958, 0.458], [-0.522, 0.287, -1.396], [-1.591, -0.896, -0.671], [1.173, -1.38, -1.879], [-0.372, -1.938, -2.483], [0.607, -3.836, -1.52], [-0.544, -3.302, -0.282], [1.541, -3.671, 0.624]],
 "forces": [[-3.064, -1.744, 0.887], [-0.29, -0.203, 0.106], [-0.002, 0.062, -0.053], [-0.004, -0.049, 0.037], [-0.002, 0.01, -0.002], [0.011, 0.015, -0.015], [0.011, -0.013, -0.004], [-0.015, -0.029, 0.004], [0.003, 0.027, 0.032], [-0.006, -0.023, 0.003], [-0.005, 0.021, -0.019], [3.513, 1.958, -0.983], [-0.186, -0.064, 0.022], [-0.013, -0.01, 0.004], [-0.016, 0.0, 0.01], [0.014, 0.003, 0.004], [0.031, 0.032, -0.023], [0.011, -0.002, 0.002], [-0.006, -0.009, 0.012], [-0.001, 0.013, -0.002], [0.001, 0.015, -0.013], [0.006, 0.002, -0.002], [0.0, -0.003, -0.004], [-0.005, -0.004, -0.014], [0.001, 0.002, 0.001], [0.007, 0.009, 0.0], [0.006, -0.017, 0.01]]}

O[C@H]1O[C@H]1F

Energy above the relaxed shape: 0.269 eV

{"atoms": ["O", "C", "O", "C", "F", "H", "H", "H"],
 "positions": [[-1.197, -0.961, 0.179], [0.045, -0.697, 0.076], [0.62, -0.136, -1.125], [0.576, 0.67, 0.003], [-0.455, 1.631, -0.02], [-1.732, -0.183, -0.037], [0.673, -1.463, 0.53], [1.449, 1.085, 0.368]],
 "forces": [[-4.085, -0.501, -0.17], [4.722, 0.878, 0.87], [-0.171, 0.204, -0.316], [-2.89, -0.626, -0.749], [0.896, -0.6, -0.088], [0.143, -0.169, 0.083], [-0.177, 0.052, -0.287], [1.562, 0.762, 0.656]]}